Molecules relaxed and distorted, calculated positions (Å). Atoms in the order of the SMILES, hydrogens last

## C=CC/C=C/N(C)Cc1ccccc1

654.7 kJ/mol higher:
C1: at (3.102, 0.318, 0.724)
C2: at (2.960, 0.350, 2.070)
C3: at (1.655, 0.585, 3.067)
C4: at (0.569, 1.210, 1.971)
C5: at (-0.496, 0.165, 1.740)
N6: at (-1.714, 0.316, 0.984)
C7: at (-1.644, 1.720, 0.356)
C8: at (-2.128, -0.689, 0.158)
C9: at (-1.392, -1.016, -1.125)
C10: at (-1.943, -0.438, -2.305)
C11: at (-1.266, -0.558, -3.434)
C12: at (0.074, -0.985, -3.442)
C13: at (0.595, -1.395, -2.169)
C14: at (-0.091, -1.316, -0.958)
H15: at (2.124, 0.321, 0.107)
H16: at (4.053, 0.091, 0.389)
H17: at (3.810, 0.234, 2.788)
H18: at (1.440, -0.273, 3.441)
H19: at (1.865, 1.375, 3.511)
H20: at (0.578, 1.944, 1.523)
H21: at (-0.376, -0.913, 2.320)
H22: at (-1.574, 2.401, 1.187)
H23: at (-0.915, 1.892, -0.312)
H24: at (-2.783, 1.883, -0.048)
H25: at (-3.129, -0.423, 0.068)
H26: at (-2.030, -1.632, 0.834)
H27: at (-3.046, -0.137, -2.285)
H28: at (-1.838, -0.331, -4.436)
H29: at (0.682, -1.131, -4.330)
H30: at (1.604, -1.882, -2.207)
H31: at (0.396, -1.648, -0.027)

Relaxed:
C1: at (3.126, 0.315, 0.801)
C2: at (3.005, 0.366, 2.127)
C3: at (1.718, 0.584, 2.878)
C4: at (0.559, 0.978, 2.017)
C5: at (-0.468, 0.150, 1.782)
N6: at (-1.622, 0.422, 1.056)
C7: at (-1.679, 1.712, 0.407)
C8: at (-2.119, -0.683, 0.242)
C9: at (-1.371, -0.863, -1.059)
C10: at (-1.949, -0.477, -2.266)
C11: at (-1.244, -0.585, -3.461)
C12: at (0.056, -1.076, -3.457)
C13: at (0.645, -1.463, -2.256)
C14: at (-0.065, -1.359, -1.067)
H15: at (2.269, 0.438, 0.152)
H16: at (4.088, 0.147, 0.338)
H17: at (3.890, 0.233, 2.740)
H18: at (1.475, -0.331, 3.427)
H19: at (1.896, 1.344, 3.644)
H20: at (0.592, 1.958, 1.559)
H21: at (-0.460, -0.845, 2.216)
H22: at (-1.584, 2.496, 1.157)
H23: at (-0.888, 1.847, -0.341)
H24: at (-2.643, 1.816, -0.087)
H25: at (-3.173, -0.502, 0.031)
H26: at (-2.052, -1.590, 0.846)
H27: at (-2.960, -0.090, -2.271)
H28: at (-1.707, -0.284, -4.390)
H29: at (0.609, -1.156, -4.383)
H30: at (1.655, -1.847, -2.246)
H31: at (0.400, -1.658, -0.137)

## CC(=O)Oc1ccc(-c2ccc([N+](=O)[O-])cc2)s1

Relaxed:
C1: at (-0.742, -2.495, -5.283)
C2: at (-0.568, -1.645, -4.066)
O3: at (-0.464, -0.451, -4.035)
O4: at (-0.533, -2.425, -2.951)
C5: at (-0.350, -1.865, -1.715)
C6: at (-0.295, -2.637, -0.592)
C7: at (-0.104, -1.853, 0.572)
C8: at (-0.014, -0.510, 0.310)
C9: at (0.180, 0.580, 1.266)
C10: at (0.722, 1.808, 0.866)
C11: at (0.903, 2.838, 1.777)
C12: at (0.543, 2.627, 3.099)
N13: at (0.732, 3.709, 4.068)
O14: at (1.194, 4.764, 3.658)
O15: at (0.419, 3.490, 5.230)
C16: at (0.005, 1.424, 3.531)
C17: at (-0.180, 0.408, 2.609)
S18: at (-0.171, -0.181, -1.381)
H19: at (0.147, -3.108, -5.419)
H20: at (-0.884, -1.855, -6.146)
H21: at (-1.591, -3.161, -5.154)
H22: at (-0.384, -3.711, -0.616)
H23: at (-0.008, -2.273, 1.561)
H24: at (1.021, 1.955, -0.163)
H25: at (1.319, 3.787, 1.481)
H26: at (-0.271, 1.304, 4.567)
H27: at (-0.627, -0.522, 2.927)

612.4 kJ/mol higher:
C1: at (-0.660, -2.586, -5.377)
C2: at (-0.389, -1.613, -3.944)
O3: at (-0.429, -0.582, -4.093)
O4: at (-0.506, -2.471, -2.862)
C5: at (-0.338, -1.851, -1.719)
C6: at (-0.219, -2.604, -0.557)
C7: at (-0.094, -1.828, 0.480)
C8: at (-0.042, -0.442, 0.232)
C9: at (0.143, 0.503, 1.349)
C10: at (0.621, 1.750, 0.938)
C11: at (0.919, 2.793, 1.720)
C12: at (0.538, 2.688, 3.189)
N13: at (0.777, 3.660, 4.035)
O14: at (1.107, 4.717, 3.609)
O15: at (0.334, 3.594, 5.223)
C16: at (-0.085, 1.532, 3.527)
C17: at (-0.312, 0.518, 2.678)
S18: at (-0.117, -0.315, -1.388)
H19: at (0.157, -3.148, -5.482)
H20: at (-0.906, -1.937, -6.160)
H21: at (-1.582, -3.128, -5.082)
H22: at (-0.363, -3.602, -0.615)
H23: at (-0.033, -2.211, 1.495)
H24: at (1.023, 1.915, -0.279)
H25: at (1.238, 3.694, 1.398)
H26: at (-0.178, 1.155, 4.511)
H27: at (-0.620, -0.577, 2.980)